Bond lengths and angles of O=C1OC[C@H](F)[C@H]1F (computed, isolated molecules, atoms numbered as in the SMILES, hydrogens last)

bond: length (Å)
- O1=C2: 1.191
- C2-O3: 1.354
- O3-C4: 1.436
- C4-C5: 1.517
- C5-F6: 1.383
- C5-C7: 1.512
- C7-F8: 1.381
- C7-C2: 1.531

angle: value (degrees)
- O1-C2-O3: 123.8
- O1-C2-C7: 127.5
- O3-C2-C7: 108.7
- C2-O3-C4: 110.9
- O3-C4-C5: 105.7
- C4-C5-F6: 109.4
- C4-C5-C7: 102.4
- F6-C5-C7: 107.8
- C5-C7-F8: 108.9
- C5-C7-C2: 102.9
- F8-C7-C2: 107.8